# Calculated vibrations (gas phase, harmonic)

## Cc1ccc(N2C[C@H]2[S@@](C)=O)cc1, C10H13NOS

Frequencies (harmonic, cm-1): 23, 38, 54, 73, 109, 139, 218, 233, 261, 271, 304, 344, 376, 398, 416, 461, 509, 550, 649, 689, 694, 723, 746, 819, 835, 839, 928, 939, 947, 954, 954, 977, 1008, 1031, 1036, 1066, 1077, 1114, 1128, 1132, 1148, 1192, 1204, 1244, 1272, 1316, 1324, 1337, 1383, 1419, 1442, 1459, 1472, 1497, 1503, 1505, 1553, 1626, 1663, 3038, 3040, 3105, 3121, 3127, 3129, 3147, 3159, 3172, 3173, 3191, 3193, 3222
Zero-point energy: 132.1 kcal/mol
Entropy at 298.15 K (vibrations below 60 cm^-1 counted as 60): 482.7 J/(mol K)
Rotational constants (GHz): 2.021, 0.324, 0.293

## Cl[C@H]1C[N@]1Br, C2H3BrClN

Frequencies (harmonic, cm-1): 160, 243, 289, 396, 574, 705, 856, 922, 996, 1075, 1116, 1140, 1247, 1332, 1483, 3140, 3208, 3243
Zero-point energy: 31.6 kcal/mol
Entropy at 298.15 K (vibrations below 60 cm^-1 counted as 60): 323.3 J/(mol K)
Rotational constants (GHz): 8.870, 1.036, 0.965

## Cl[C@H]1C[N@@]1Br, C2H3BrClN

Frequencies (harmonic, cm-1): 143, 251, 380, 428, 531, 679, 844, 916, 1015, 1076, 1118, 1152, 1264, 1320, 1490, 3132, 3198, 3233
Zero-point energy: 31.7 kcal/mol
Entropy at 298.15 K (vibrations below 60 cm^-1 counted as 60): 321.6 J/(mol K)
Rotational constants (GHz): 4.665, 1.635, 1.301

## ClC[C@H]1CN1c1ccncc1, C8H9ClN2

Frequencies (harmonic, cm-1): 44, 90, 119, 162, 218, 284, 350, 394, 422, 477, 520, 591, 673, 729, 750, 759, 823, 852, 868, 898, 966, 976, 988, 1004, 1009, 1080, 1086, 1109, 1127, 1141, 1162, 1209, 1236, 1242, 1265, 1291, 1360, 1377, 1426, 1447, 1481, 1515, 1534, 1610, 1640, 3089, 3110, 3149, 3170, 3171, 3177, 3200, 3214, 3215
Zero-point energy: 99.8 kcal/mol
Entropy at 298.15 K (vibrations below 60 cm^-1 counted as 60): 405.7 J/(mol K)
Rotational constants (GHz): 1.568, 0.703, 0.531

## ClCN1CC1, C3H6ClN

Frequencies (harmonic, cm-1): 162, 225, 369, 455, 672, 763, 826, 886, 975, 1064, 1068, 1133, 1139, 1184, 1189, 1278, 1307, 1365, 1487, 1493, 1522, 3109, 3134, 3136, 3181, 3228, 3238
Zero-point energy: 56.6 kcal/mol
Entropy at 298.15 K (vibrations below 60 cm^-1 counted as 60): 306.9 J/(mol K)
Rotational constants (GHz): 8.703, 2.700, 2.492

## ClC[N@]1C[C@H]1c1cccs1, C7H8ClNS

Frequencies (harmonic, cm-1): 34, 71, 101, 171, 200, 263, 333, 398, 474, 531, 575, 597, 681, 709, 728, 763, 804, 855, 867, 894, 919, 963, 1005, 1053, 1079, 1097, 1109, 1132, 1157, 1194, 1261, 1276, 1296, 1333, 1389, 1432, 1488, 1492, 1506, 1584, 3108, 3127, 3152, 3180, 3217, 3229, 3232, 3256
Zero-point energy: 86.2 kcal/mol
Entropy at 298.15 K (vibrations below 60 cm^-1 counted as 60): 408.2 J/(mol K)
Rotational constants (GHz): 2.700, 0.467, 0.430